Reaction thermochemistry, calculated (gas phase, 298.15 K, machine-learned potential, ±3 kJ/mol)

reaction: type, reaction enthalpy (kJ/mol)
CC=CC(F)F ⇌ CC#CC(F)F + [H][H] (hydrogen): reverse of the hydrogenation of the C#C bond to C=C, 185.9
FC(F)C#CCCl + Cl (hydrogen chloride) ⇌ CC#CC(F)F + ClCl (chlorine): reverse of the chlorination of a saturated carbon, 94.3
CC(C)(CO)CC(N)=O ⇌ CC(C)(C=O)CC(N)=O + [H][H] (hydrogen): reverse of the hydrogenation of the C=O bond, 72.9
COC(O)C(C)(C)CC(N)=O ⇌ CC(C)(C=O)CC(N)=O + CO (methanol): reverse of the addition of methanol to the carbonyl group, 45.8
NC(Cc1ccc(F)cc1)C(O)Cl + Cl (hydrogen chloride) ⇌ NC(CO)Cc1ccc(F)cc1 + ClCl (chlorine): reverse of the chlorination of a saturated carbon, 151.0
NC(CO)Cc1ccc(F)c(Cl)c1 + Cl (hydrogen chloride) ⇌ NC(CO)Cc1ccc(F)cc1 + ClCl (chlorine): reverse of the chlorination of the aromatic ring, 111.5
CSc1cc(Cl)c(Cl)o1 + Cl (hydrogen chloride) ⇌ CSc1ccc(Cl)o1 + ClCl (chlorine): reverse of the chlorination of the aromatic ring, 100.9
CSc1cc([N+](=O)[O-])c(Cl)o1 + O (water) ⇌ CSc1ccc(Cl)o1 + O[N+](=O)[O-] (nitric acid): reverse of the nitration of the aromatic ring with nitric acid, 97.9